**Computed tautomers (isolated molecules, 298.15 K, ±0.02 eV)**

tautomer A	tautomer B	ΔH (A to B) (eV)	ΔG (A to B) (eV)
CN(C)C1CCCCC1C(=O)O	CN(C)C1CCCCC1=C(O)O	0.908	0.900
O=C(CC1CC1)OCS	OC(=CC1CC1)OCS	1.105	1.110